Electron affinities of radicals, calculated (gas phase, 298.15 K, machine-learned potential, ±0.02 eV):

radical: anion | electron affinity (eV)
- CC(C)C1(N[NH])CC1C(C)(C)C: CC(C)C1(N[NH-])CC1C(C)(C)C | 0.292
- CC(C)C1([N]N)CC1C(C)(C)C: CC(C)C1([N-]N)CC1C(C)(C)C | 0.392
- CC(C)C1(P(C)C)SC(OC(F)(F)F)CC[C]1C#N: CC(C)C1(P(C)C)SC(OC(F)(F)F)CC[C-]1C#N | 2.006
- CC(C)C1(O)C(C(F)(F)F)C1(C)[S]: CC(C)C1(O)C(C(F)(F)F)C1(C)[S-] | 2.933